Molecules relaxed and distorted: calculated positions (Å); atoms in the order of the SMILES, hydrogens last

# COc1ccc(CC(=S)OC[S@@](C)=O)cc1

128.0 kcal/mol higher:
atom x y z
C1 1.582 0.265 3.993
O2 2.127 -0.536 3.033
C3 1.818 -0.316 1.723
C4 2.270 -1.037 0.651
C5 1.907 -0.762 -0.549
C6 1.189 0.426 -1.016
C7 0.769 0.586 -2.508
C8 -0.657 0.054 -2.662
S9 -0.724 -1.283 -3.551
O10 -1.565 0.720 -2.225
C11 -2.807 0.280 -2.138
S12 -3.210 -0.177 -0.464
C13 -2.112 -1.370 -0.062
O14 -3.107 0.866 0.366
C15 0.633 1.237 -0.102
C16 1.009 1.028 1.328
H17 1.981 1.410 3.850
H18 1.985 -0.141 4.936
H19 0.419 0.318 3.948
H20 2.798 -1.824 1.086
H21 2.441 -1.415 -1.399
H22 1.491 0.210 -3.066
H23 0.798 1.619 -2.485
H24 -3.056 -0.628 -2.617
H25 -3.495 1.018 -2.182
H26 -2.073 -2.105 -0.864
H27 -2.134 -1.696 0.963
H28 -1.092 -0.823 -0.232
H29 0.202 2.153 -0.347
H30 0.697 1.635 2.176

Relaxed:
atom x y z
C1 1.605 0.336 4.005
O2 2.072 -0.507 2.967
C3 1.745 -0.154 1.697
C4 2.212 -1.004 0.691
C5 1.928 -0.729 -0.635
C6 1.181 0.398 -0.988
C7 0.802 0.639 -2.432
C8 -0.526 -0.022 -2.695
S9 -0.720 -1.446 -3.459
O10 -1.492 0.730 -2.147
C11 -2.823 0.254 -2.081
S12 -3.319 -0.141 -0.376
C13 -2.031 -1.340 -0.031
O14 -3.042 1.047 0.460
C15 0.719 1.233 0.021
C16 0.994 0.968 1.361
H17 2.006 1.346 3.902
H18 1.962 -0.104 4.929
H19 0.515 0.379 4.016
H20 2.794 -1.870 0.972
H21 2.281 -1.398 -1.408
H22 1.542 0.217 -3.104
H23 0.701 1.707 -2.623
H24 -2.967 -0.626 -2.708
H25 -3.471 1.073 -2.384
H26 -2.101 -2.163 -0.740
H27 -2.220 -1.691 0.981
H28 -1.060 -0.853 -0.081
H29 0.107 2.090 -0.228
H30 0.608 1.634 2.117

# O=CC[C@@H](CO)c1ccc(F)cc1

Relaxed:
atom x y z
O1 0.282 3.352 1.529
C2 -0.329 2.457 2.065
C3 -0.411 1.043 1.559
C4 0.393 0.784 0.287
C5 1.860 0.488 0.611
O6 2.427 1.399 1.530
C7 -0.179 -0.340 -0.540
C8 -0.487 -0.146 -1.885
C9 -1.001 -1.177 -2.666
C10 -1.200 -2.410 -2.078
F11 -1.697 -3.413 -2.820
C12 -0.906 -2.647 -0.747
C13 -0.394 -1.604 0.014
H14 -0.903 2.657 2.986
H15 -0.101 0.389 2.379
H16 -1.475 0.840 1.398
H17 0.357 1.696 -0.314
H18 2.431 0.455 -0.322
H19 1.936 -0.494 1.079
H20 2.206 2.290 1.244
H21 -0.327 0.826 -2.331
H22 -1.244 -1.033 -3.708
H23 -1.078 -3.627 -0.326
H24 -0.162 -1.783 1.056

45.0 kcal/mol higher:
atom x y z
O1 0.263 3.345 1.492
C2 -0.324 2.466 2.062
C3 -0.471 1.000 1.599
C4 0.474 0.780 0.303
C5 1.892 0.405 0.594
O6 2.431 1.435 1.508
C7 -0.225 -0.286 -0.531
C8 -0.395 -0.088 -1.902
C9 -0.962 -1.256 -2.733
C10 -1.185 -2.371 -2.040
F11 -1.701 -3.381 -2.843
C12 -0.908 -2.618 -0.766
C13 -0.414 -1.585 0.036
H14 -0.868 2.691 2.988
H15 -0.081 0.486 2.344
H16 -1.428 0.813 1.437
H17 0.366 1.689 -0.335
H18 2.482 0.495 -0.253
H19 1.942 -0.485 1.099
H20 2.241 2.251 1.208
H21 -0.371 0.891 -2.375
H22 -1.202 -1.051 -3.759
H23 -1.131 -3.629 -0.344
H24 -0.191 -1.798 1.084